**Calculated electron affinities of radicals (gas phase, 298.15 K, ±2 kJ/mol)**

| radical | anion | electron affinity (kJ/mol) |
| --- | --- | --- |
| CN(Cc1ccccc1)C(=O)CC[NH] | CN(Cc1ccccc1)C(=O)CC[NH-] | 127 |
| CN(Cc1ccccc1)C(=O)[CH]C1CC1 | CN(Cc1ccccc1)C(=O)[CH-]C1CC1 | 151 |
| CN(Cc1ccccc1)C(=O)[CH]F | CN(Cc1ccccc1)C(=O)[CH-]F | 163 |
| CN(Cc1ccccc1)C(=O)[CH]C(C)(C)C | CN(Cc1ccccc1)C(=O)[CH-]C(C)(C)C | 173 |
| CN(Cc1ccccc1)C(=O)[CH]CN | CN(Cc1ccccc1)C(=O)[CH-]CN | 183 |
| CN(Cc1ccccc1)C(=O)[CH]CO | CN(Cc1ccccc1)C(=O)[CH-]CO | 193 |
| CN(Cc1ccccc1)C(=O)CC[O] | CN(Cc1ccccc1)C(=O)CC[O-] | 243 |
| CN(Cc1ccccc1)C(=O)[CH]C(F)(F)F | CN(Cc1ccccc1)C(=O)[CH-]C(F)(F)F | 257 |
| CN(Cc1ccccc1)C(=O)[CH]C#N | CN(Cc1ccccc1)C(=O)[CH-]C#N | 261 |
| CN(Cc1ccccc1)C(=O)[CH]C(=O)O | CN(Cc1ccccc1)C(=O)[CH-]C(=O)O | 288 |
| CN(Cc1ccccc1)C(=O)CC([O])=O | CN(Cc1ccccc1)C(=O)CC(=O)[O-] | 383 |